## Calculated conformers (gas phase, atoms numbered as in the SMILES, hydrogens last, ±0.1 kcal/mol)

### C1CC[C@@H]2CNCCC[C@H]2OC1

conformer: shape, energy above the lowest (kcal/mol)
1: differs in other angles, 0.00
2: differs in other angles, 0.58
3: differs in other angles, 2.37
4: differs in other angles, 2.41
5: differs in other angles, 3.56

### COC(=O)Sc1ccc[nH]1

1: C1-O2-C3-O4 0°; O2-C3-S5-C6 -177°; C3-S5-C6-C7 105°, 0.00
2: C1-O2-C3-O4 -2°; O2-C3-S5-C6 171°; C3-S5-C6-C7 -144°; hydrogen bond N10-H···O4 2.26 Å, 0.20
3: C1-O2-C3-O4 2°; O2-C3-S5-C6 3°; C3-S5-C6-C7 98°, 1.07
4: C1-O2-C3-O4 178°; O2-C3-S5-C6 174°; C3-S5-C6-C7 -152°; hydrogen bond N10-H···O4 2.11 Å, 4.69